# Reaction thermochemistry (computed, gas phase, 298.15 K, ±3 kJ/mol)

reaction	heat of reaction (kJ/mol)
CN(C)CNS(=O)(=O)C(Cl)C(C)(C)C + Cl (hydrogen chloride) → CN(C)CNS(=O)(=O)CC(C)(C)C + ClCl (chlorine)	106.5
CC(C)(C)C (neopentane) + CN(C)CNS(C)(=O)=O → CN(C)CNS(=O)(=O)CC(C)(C)C + C (methane)	-7.7
C#CC(C=C)NC1CC=CCC1C=C → C#CC(C=C)NC=CC=C + C=CC=C (1,3-butadiene)	130.7
C#CC(C=C)NC=CC(C)Br → C#CC(C=C)NC=CC=C + Br (hydrogen bromide)	64.5
CCOCOc1nnn(C#N)n1 + O=C=O (carbon dioxide) → CCOC(Oc1nnn(C#N)n1)C(=O)O	47.6
CC(=O)O (acetic acid) + CCOCOc1nnn(C#N)n1 → CCOC(Oc1nnn(C#N)n1)C(=O)O + C (methane)	9.6
CC(=O)NCC(Br)CBr → CC(=O)NCC=CBr + Br (hydrogen bromide)	82.9
CC(=O)NCCCBr → CC(=O)NCC=CBr + [H][H] (hydrogen)	135.7
CNC1CNC(Cl)O1 + Cl (hydrogen chloride) → CNC1CNCO1 + ClCl (chlorine)	157.2
CNC1OCNC1Cl + Cl (hydrogen chloride) → CNC1CNCO1 + ClCl (chlorine)	134.0
Nc1cccc([N+](=O)[O-])c1CO + O (water) → Nc1ccccc1CO + O[N+](=O)[O-] (nitric acid)	119.1
Nc1ccc(Cl)cc1CO + Cl (hydrogen chloride) → Nc1ccccc1CO + ClCl (chlorine)	122.0